# Isomers of C9H14F3NOS (calculated, gas phase, 298.15 K, machine-learned potential, ±0.011 eV)

isomer: relative enthalpy (eV)
- FC(F)[C@@H]1O[C@@H]2NCSC[C@@H]2CC[C@H]1F: 0.000
- FC(F)[C@@H]1O[C@@H]2NCSC[C@@H]2CC[C@@H]1F: 0.034
- FC(F)[C@@H]1O[C@@H]2NCSC[C@H]2CC[C@H]1F: 0.055
- FC(F)[C@@H]1O[C@@H]2NCSC[C@H]2CC[C@@H]1F: 0.165